Conformers, calculated (gas phase, atoms numbered as in the SMILES, hydrogens last, machine-learned potential, ±0.4 kJ/mol):

**CC(C)[C@H]1[C@H](CC(=O)C2CCCC2)C[C@@H]2CSCC[C@@]21O**

{"conformer": "1", "shape": "C1-C2-C4-C5 169°; C4-C5-C6-C7 176°; C5-C6-C7-O8 -21°; C6-C7-C9-C10 -86°; C19-C20-O21-H51 73°", "relative_energy_kj_per_mol": 0.0}
{"conformer": "2", "shape": "C1-C2-C4-C5 -53°; C4-C5-C6-C7 175°; C5-C6-C7-O8 -15°; C6-C7-C9-C10 -179°; C19-C20-O21-H51 74°", "relative_energy_kj_per_mol": 3.1}
{"conformer": "3", "shape": "C1-C2-C4-C5 60°; C4-C5-C6-C7 169°; C5-C6-C7-O8 -13°; C6-C7-C9-C10 -75°; C19-C20-O21-H51 -61°; C14 on C15 equatorial; O21 on C20 equatorial; C4 on C20 axial", "relative_energy_kj_per_mol": 3.6}
{"conformer": "4", "shape": "C1-C2-C4-C5 -53°; C4-C5-C6-C7 -179°; C5-C6-C7-O8 -71°; C6-C7-C9-C10 68°; C19-C20-O21-H51 73°", "relative_energy_kj_per_mol": 4.9}
{"conformer": "5", "shape": "C1-C2-C4-C5 -26°; C4-C5-C6-C7 -174°; C5-C6-C7-O8 125°; C6-C7-C9-C10 -62°; C19-C20-O21-H51 -55°; C14 on C15 equatorial; O21 on C20 equatorial; C4 on C20 axial", "relative_energy_kj_per_mol": 6.0}

**CC(C)[C@H]1[C@H](CO)C[C@]2(C(F)(F)F)CCNCC[C@H]12**

{"conformer": "1", "shape": "C1-C2-C4-C5 -42°; C4-C5-C6-O7 -52°; C5-C6-O7-H31 74°; C8-C9-C10-F11 -72°", "relative_energy_kj_per_mol": 0.0}
{"conformer": "2", "shape": "C1-C2-C4-C5 175°; C4-C5-C6-O7 -179°; C5-C6-O7-H31 -177°; C8-C9-C10-F11 58°", "relative_energy_kj_per_mol": 0.7}
{"conformer": "3", "shape": "C1-C2-C4-C5 176°; C4-C5-C6-O7 -62°; C5-C6-O7-H31 74°; C8-C9-C10-F11 -63°", "relative_energy_kj_per_mol": 1.5}
{"conformer": "4", "shape": "C1-C2-C4-C5 54°; C4-C5-C6-O7 -58°; C5-C6-O7-H31 -179°; C8-C9-C10-F11 -61°", "relative_energy_kj_per_mol": 4.1}
{"conformer": "5", "shape": "C1-C2-C4-C5 -39°; C4-C5-C6-O7 82°; C5-C6-O7-H31 176°; C8-C9-C10-F11 168°", "relative_energy_kj_per_mol": 4.4}

**CC(C)[C@H]1[C@H](CO)C[C@@]2(C(F)(F)F)CCNCC[C@H]12**

{"conformer": "1", "shape": "C1-C2-C4-C5 59°; C4-C5-C6-O7 175°; C5-C6-O7-H31 174°; C8-C9-C10-F11 -57°", "relative_energy_kj_per_mol": 0.0}
{"conformer": "2", "shape": "C1-C2-C4-C5 58°; C4-C5-C6-O7 179°; C5-C6-O7-H31 -66°; C8-C9-C10-F11 -57°", "relative_energy_kj_per_mol": 1.3}
{"conformer": "3", "shape": "C1-C2-C4-C5 -81°; C4-C5-C6-O7 173°; C5-C6-O7-H31 174°; C8-C9-C10-F11 65°", "relative_energy_kj_per_mol": 3.0}
{"conformer": "4", "shape": "C1-C2-C4-C5 -82°; C4-C5-C6-O7 177°; C5-C6-O7-H31 -63°; C8-C9-C10-F11 65°", "relative_energy_kj_per_mol": 4.3}
{"conformer": "5", "shape": "C1-C2-C4-C5 79°; C4-C5-C6-O7 -50°; C5-C6-O7-H31 -171°; C8-C9-C10-F11 178°", "relative_energy_kj_per_mol": 6.1}